## Computed reaction enthalpies from bond strengths (isolated molecules, 298.15 K, bond dissociation enthalpies in kJ/mol, machine-learned potential, ±2 kJ/mol)

NC=CCC(F)(F)F + C → CCC=CN + FC(F)F; broken C-C in NC=CCC(F)(F)F 354, C-H in C 438; formed C-C in CCC=CN 299, C-H in FC(F)F 446; ΔH 792 - 745 = 47 kJ/mol

NCC=CC(F)(F)F + CCl → CCC=CC(F)(F)F + NCl; broken C-N in NCC=CC(F)(F)F 301, C-Cl in CCl 350; formed C-C in CCC=CC(F)(F)F 319, N-Cl in NCl 256; ΔH 651 - 575 = 76 kJ/mol